Calculated heats of reaction (gas phase, 298.15 K, ±0.5 to 1 kcal/mol)

{"reaction": "Nc1ccc(S)cc1N + nitric acid, O[N+](=O)[O-] = Nc1ccc(S)c([N+](=O)[O-])c1N + water, O", "type": "nitration of the aromatic ring with nitric acid", "heat_of_reaction_kcal_per_mol": -27.7}
{"reaction": "Nc1ccc(S)cc1N + chlorine, ClCl = Nc1cc(S)cc(Cl)c1N + hydrogen chloride, Cl", "type": "chlorination of the aromatic ring", "heat_of_reaction_kcal_per_mol": -30.3}
{"reaction": "Nc1ccc(S)cc1N + nitric acid, O[N+](=O)[O-] = Nc1cc(S)cc([N+](=O)[O-])c1N + water, O", "type": "nitration of the aromatic ring with nitric acid", "heat_of_reaction_kcal_per_mol": -31.2}
{"reaction": "Nc1ccc(S)cc1N + chlorine, ClCl = Nc1ccc(S)c(Cl)c1N + hydrogen chloride, Cl", "type": "chlorination of the aromatic ring", "heat_of_reaction_kcal_per_mol": -30.0}
{"reaction": "O=Cc1cc(Br)ccc1S + water, O = OC(O)c1cc(Br)ccc1S", "type": "hydration of the carbonyl group", "heat_of_reaction_kcal_per_mol": -3.9}
{"reaction": "O=Cc1cc(Br)ccc1S + nitric acid, O[N+](=O)[O-] = O=Cc1cc(Br)cc([N+](=O)[O-])c1S + water, O", "type": "nitration of the aromatic ring with nitric acid", "heat_of_reaction_kcal_per_mol": -23.2}
{"reaction": "O=Cc1cc(Br)ccc1S + methanol, CO = COC(O)c1cc(Br)ccc1S", "type": "addition of methanol to the carbonyl group", "heat_of_reaction_kcal_per_mol": -8.9}
{"reaction": "O=Cc1cc(Br)ccc1S + methylamine, CN = CN=Cc1cc(Br)ccc1S + water, O", "type": "imine formation with methylamine", "heat_of_reaction_kcal_per_mol": -6.2}
{"reaction": "O=Cc1ccc(C=O)c([N+](=O)[O-])c1 + methane, C = formaldehyde, C=O + Cc1ccc(C=O)cc1[N+](=O)[O-]", "type": "exchange of groups with methane", "heat_of_reaction_kcal_per_mol": 6.9}
{"reaction": "O=Cc1ccc(C=O)c([N+](=O)[O-])c1 + water, O = O=Cc1ccc(C(O)O)cc1[N+](=O)[O-]", "type": "hydration of the carbonyl group", "heat_of_reaction_kcal_per_mol": -5.5}
{"reaction": "O=Cc1ccc(C=O)c([N+](=O)[O-])c1 + hydrogen peroxide, OO = O=Cc1ccc(C(=O)O)cc1[N+](=O)[O-] + water, O", "type": "oxidation of the C(=O)-H group with hydrogen peroxide", "heat_of_reaction_kcal_per_mol": -87.5}
{"reaction": "O=Cc1ccc(C=O)c([N+](=O)[O-])c1 + hydroxylamine, NO = O=Cc1ccc(C=NO)cc1[N+](=O)[O-] + water, O", "type": "oxime formation", "heat_of_reaction_kcal_per_mol": -14.2}
{"reaction": "O=Cc1ccc(Cc2ccccc2)c(C=O)c1 + nitric acid, O[N+](=O)[O-] = O=Cc1ccc(Cc2ccccc2[N+](=O)[O-])c(C=O)c1 + water, O", "type": "nitration of the aromatic ring with nitric acid", "heat_of_reaction_kcal_per_mol": -28.6}
{"reaction": "O=Cc1ccc(Cc2ccccc2)c(C=O)c1 + hydrogen peroxide, OO = O=Cc1ccc(Cc2ccccc2)c(C(=O)O)c1 + water, O", "type": "oxidation of the C(=O)-H group with hydrogen peroxide", "heat_of_reaction_kcal_per_mol": -86.7}
{"reaction": "O=Cc1ccc(Cc2ccccc2)c(C=O)c1 + chlorine, ClCl = O=Cc1ccc(Cc2cccc(Cl)c2)c(C=O)c1 + hydrogen chloride, Cl", "type": "chlorination of the aromatic ring", "heat_of_reaction_kcal_per_mol": -29.8}
{"reaction": "O=Cc1ccc(Cc2ccccc2)c(C=O)c1 + hydroxylamine, NO = O=Cc1ccc(Cc2ccccc2)c(C=NO)c1 + water, O", "type": "oxime formation", "heat_of_reaction_kcal_per_mol": -13.4}
{"reaction": "O=Cc1ccc(S)cc1C1CC1 + chlorine, ClCl = O=Cc1cc(Cl)c(S)cc1C1CC1 + hydrogen chloride, Cl", "type": "chlorination of the aromatic ring", "heat_of_reaction_kcal_per_mol": -28.9}
{"reaction": "O=Cc1ccc(S)cc1C1CC1 + methanol, CO = COC(O)c1ccc(S)cc1C1CC1", "type": "addition of methanol to the carbonyl group", "heat_of_reaction_kcal_per_mol": -8.8}
{"reaction": "O=Cc1ccc(S)cc1C1CC1 + hydrogen, [H][H] = OCc1ccc(S)cc1C1CC1", "type": "hydrogenation of the C=O bond", "heat_of_reaction_kcal_per_mol": -14.0}
{"reaction": "O=Cc1ccc(S)cc1C1CC1 + hydrogen, [H][H] = CCCc1cc(S)ccc1C=O", "type": "opening of the three-membered ring with hydrogen", "heat_of_reaction_kcal_per_mol": -37.0}
{"reaction": "O=[N+]([O-])c1ccc(Cl)cc1-c1ccccc1 + 3 hydrogen, [H][H] = Nc1ccc(Cl)cc1-c1ccccc1 + 2 water, O", "type": "reduction of the nitro group with hydrogen", "heat_of_reaction_kcal_per_mol": -114.4}
{"reaction": "O=[N+]([O-])c1ccc(Cl)cc1-c1ccccc1 + nitric acid, O[N+](=O)[O-] = O=[N+]([O-])c1ccccc1-c1cc(Cl)ccc1[N+](=O)[O-] + water, O", "type": "nitration of the aromatic ring with nitric acid", "heat_of_reaction_kcal_per_mol": -27.1}
{"reaction": "O=[N+]([O-])c1ccc(Cl)cc1-c1ccccc1 + nitric acid, O[N+](=O)[O-] = O=[N+]([O-])c1ccc(-c2cc(Cl)ccc2[N+](=O)[O-])cc1 + water, O", "type": "nitration of the aromatic ring with nitric acid", "heat_of_reaction_kcal_per_mol": -29.6}
{"reaction": "O=[N+]([O-])c1ccc(Cl)cc1-c1ccccc1 + chlorine, ClCl = O=[N+]([O-])c1ccc(Cl)cc1-c1ccccc1Cl + hydrogen chloride, Cl", "type": "chlorination of the aromatic ring", "heat_of_reaction_kcal_per_mol": -29.1}
{"reaction": "OCc1ccc(-c2ccccc2)cc1F = O=Cc1ccc(-c2ccccc2)cc1F + hydrogen, [H][H]", "type": "loss of hydrogen from the alcohol", "heat_of_reaction_kcal_per_mol": 15.3}
{"reaction": "OCc1ccc(-c2ccccc2)cc1F + chlorine, ClCl = OCc1cc(Cl)c(-c2ccccc2)cc1F + hydrogen chloride, Cl", "type": "chlorination of the aromatic ring", "heat_of_reaction_kcal_per_mol": -26.6}
{"reaction": "OCc1ccc(-c2ccccc2)cc1F + methane, C = methanol, CO + Cc1ccc(-c2ccccc2)cc1F", "type": "exchange of groups with methane", "heat_of_reaction_kcal_per_mol": 4.1}
{"reaction": "OCc1ccc(-c2ccccc2)cc1F + chlorine, ClCl = OC(Cl)c1ccc(-c2ccccc2)cc1F + hydrogen chloride, Cl", "type": "chlorination of a saturated carbon", "heat_of_reaction_kcal_per_mol": -32.2}
{"reaction": "Sc1ccc(C2CC2)c(-c2ccccc2)c1 + hydrogen, [H][H] = CC(C)c1ccc(S)cc1-c1ccccc1", "type": "opening of the three-membered ring with hydrogen", "heat_of_reaction_kcal_per_mol": -36.5}
{"reaction": "Sc1ccc(C2CC2)c(-c2ccccc2)c1 + chlorine, ClCl = Sc1ccc(C2CC2)c(-c2cccc(Cl)c2)c1 + hydrogen chloride, Cl", "type": "chlorination of the aromatic ring", "heat_of_reaction_kcal_per_mol": -29.6}
{"reaction": "Sc1ccc(C2CC2)c(-c2ccccc2)c1 + chlorine, ClCl = Sc1ccc(C2(Cl)CC2)c(-c2ccccc2)c1 + hydrogen chloride, Cl", "type": "chlorination of a saturated carbon", "heat_of_reaction_kcal_per_mol": -29.7}
{"reaction": "Sc1ccc(C2CC2)c(-c2ccccc2)c1 + nitric acid, O[N+](=O)[O-] = O=[N+]([O-])c1ccccc1-c1cc(S)ccc1C1CC1 + water, O", "type": "nitration of the aromatic ring with nitric acid", "heat_of_reaction_kcal_per_mol": -28.1}
{"reaction": "Brc1cocc1Cc1ccccc1 + nitric acid, O[N+](=O)[O-] = O=[N+]([O-])c1occ(Br)c1Cc1ccccc1 + water, O", "type": "nitration of the aromatic ring with nitric acid", "heat_of_reaction_kcal_per_mol": -25.1}
{"reaction": "Brc1cocc1Cc1ccccc1 + hydrogen chloride, Cl = Clc1cocc1Cc1ccccc1 + hydrogen bromide, Br", "type": "exchange of bromine for chlorine", "heat_of_reaction_kcal_per_mol": 2.7}
{"reaction": "Brc1cocc1Cc1ccccc1 + nitric acid, O[N+](=O)[O-] = O=[N+]([O-])c1cccc(Cc2cocc2Br)c1 + water, O", "type": "nitration of the aromatic ring with nitric acid", "heat_of_reaction_kcal_per_mol": -30.5}
{"reaction": "Brc1cocc1Cc1ccccc1 + chlorine, ClCl = Clc1occ(Br)c1Cc1ccccc1 + hydrogen chloride, Cl", "type": "chlorination of the aromatic ring", "heat_of_reaction_kcal_per_mol": -26.8}
{"reaction": "C#Cc1ccoc1 + chlorine, ClCl = C#Cc1ccoc1Cl + hydrogen chloride, Cl", "type": "chlorination of the aromatic ring", "heat_of_reaction_kcal_per_mol": -26.3}
{"reaction": "C#Cc1ccoc1 + chlorine, ClCl = C#Cc1cocc1Cl + hydrogen chloride, Cl", "type": "chlorination of the aromatic ring", "heat_of_reaction_kcal_per_mol": -25.3}
{"reaction": "C#Cc1ccoc1 + nitric acid, O[N+](=O)[O-] = C#Cc1cocc1[N+](=O)[O-] + water, O", "type": "nitration of the aromatic ring with nitric acid", "heat_of_reaction_kcal_per_mol": -24.0}
{"reaction": "C#Cc1ccoc1 + methane, C = acetylene, C#C + Cc1ccoc1", "type": "exchange of groups with methane", "heat_of_reaction_kcal_per_mol": 7.7}
{"reaction": "C#Cc1cocc1Br + nitric acid, O[N+](=O)[O-] = C#Cc1coc([N+](=O)[O-])c1Br + water, O", "type": "nitration of the aromatic ring with nitric acid", "heat_of_reaction_kcal_per_mol": -21.5}
{"reaction": "C#Cc1cocc1Br + nitric acid, O[N+](=O)[O-] = C#Cc1c(Br)coc1[N+](=O)[O-] + water, O", "type": "nitration of the aromatic ring with nitric acid", "heat_of_reaction_kcal_per_mol": -21.9}
{"reaction": "C#Cc1cocc1Br + chlorine, ClCl = C#Cc1c(Br)coc1Cl + hydrogen chloride, Cl", "type": "chlorination of the aromatic ring", "heat_of_reaction_kcal_per_mol": -26.1}
{"reaction": "C#Cc1cocc1Br + hydrogen, [H][H] = C=Cc1cocc1Br", "type": "hydrogenation of the C#C bond to C=C", "heat_of_reaction_kcal_per_mol": -41.3}
{"reaction": "C#Cc1cocc1C#N + nitric acid, O[N+](=O)[O-] = C#Cc1c(C#N)coc1[N+](=O)[O-] + water, O", "type": "nitration of the aromatic ring with nitric acid", "heat_of_reaction_kcal_per_mol": -20.2}
{"reaction": "C#Cc1cocc1C#N + hydrogen, [H][H] = C=Cc1cocc1C#N", "type": "hydrogenation of the C#C bond to C=C", "heat_of_reaction_kcal_per_mol": -43.0}
{"reaction": "C#Cc1cocc1C#N + nitric acid, O[N+](=O)[O-] = C#Cc1coc([N+](=O)[O-])c1C#N + water, O", "type": "nitration of the aromatic ring with nitric acid", "heat_of_reaction_kcal_per_mol": -19.3}
{"reaction": "C#Cc1cocc1C#N + methane, C = C#Cc1cocc1C + hydrogen cyanide, C#N", "type": "exchange of groups with methane", "heat_of_reaction_kcal_per_mol": 6.0}